# Conformers, computed (gas phase, atoms numbered as in the SMILES, hydrogens last, machine-learned potential, ±0.1 kcal/mol)

## CC(C)(C)NC1CCCC1

{"conformer": "1", "shape": "C1-C2-N5-C6 65°; C2-N5-C6-C7 -147°", "energy_above_the_lowest_kcal_per_mol": 0.00}
{"conformer": "2", "shape": "C1-C2-N5-C6 64°; C2-N5-C6-C7 -148°", "energy_above_the_lowest_kcal_per_mol": 0.14}
{"conformer": "3", "shape": "C1-C2-N5-C6 -76°; C2-N5-C6-C7 -179°", "energy_above_the_lowest_kcal_per_mol": 0.82}
{"conformer": "4", "shape": "C1-C2-N5-C6 52°; C2-N5-C6-C7 -99°", "energy_above_the_lowest_kcal_per_mol": 0.96}
{"conformer": "5", "shape": "C1-C2-N5-C6 55°; C2-N5-C6-C7 -89°", "energy_above_the_lowest_kcal_per_mol": 4.73}

## CC(C)(C)N[C@@H]1CN[C@@H](C#CON[C@@H]2CCCNC2)[C@H]1S

{"conformer": "1", "shape": "C1-C2-N5-C6 69°; C2-N5-C6-C7 -160°; C11-O12-N13-C14 110°; O12-N13-C14-C15 -67°; C9-C20-S21-H49 -58°; N13 on C14 axial", "energy_above_the_lowest_kcal_per_mol": 0.00}
{"conformer": "2", "shape": "C1-C2-N5-C6 -51°; C2-N5-C6-C7 -159°; C11-O12-N13-C14 111°; O12-N13-C14-C15 -67°; C9-C20-S21-H49 85°; N13 on C14 axial", "energy_above_the_lowest_kcal_per_mol": 2.63}
{"conformer": "3", "shape": "C1-C2-N5-C6 -172°; C2-N5-C6-C7 -159°; C11-O12-N13-C14 -63°; O12-N13-C14-C15 -62°; C9-C20-S21-H49 82°; N13 on C14 axial", "energy_above_the_lowest_kcal_per_mol": 3.58}
{"conformer": "4", "shape": "C1-C2-N5-C6 -173°; C2-N5-C6-C7 -160°; C11-O12-N13-C14 139°; O12-N13-C14-C15 178°; C9-C20-S21-H49 156°; N13 on C14 axial", "energy_above_the_lowest_kcal_per_mol": 3.97}
{"conformer": "5", "shape": "C1-C2-N5-C6 72°; C2-N5-C6-C7 -159°; C11-O12-N13-C14 88°; O12-N13-C14-C15 178°; C9-C20-S21-H49 76°; N13 on C14 axial", "energy_above_the_lowest_kcal_per_mol": 4.15}

## CC(C)(C)N[C@@H]1CN[C@H](C#CON[C@@H]2CCCNC2)[C@@H]1S

{"conformer": "1", "shape": "C1-C2-N5-C6 178°; C2-N5-C6-C7 -101°; C11-O12-N13-C14 64°; O12-N13-C14-C15 -171°; C9-C20-S21-H49 -33°; N13 on C14 equatorial", "energy_above_the_lowest_kcal_per_mol": 0.00}
{"conformer": "2", "shape": "C1-C2-N5-C6 73°; C2-N5-C6-C7 -156°; C11-O12-N13-C14 -108°; O12-N13-C14-C15 71°; C9-C20-S21-H49 -37°; N13 on C14 equatorial", "energy_above_the_lowest_kcal_per_mol": 0.06}
{"conformer": "3", "shape": "C1-C2-N5-C6 -62°; C2-N5-C6-C7 -102°; C11-O12-N13-C14 -113°; O12-N13-C14-C15 70°; C9-C20-S21-H49 -29°; N13 on C14 equatorial", "energy_above_the_lowest_kcal_per_mol": 0.44}
{"conformer": "4", "shape": "C1-C2-N5-C6 -167°; C2-N5-C6-C7 -65°; C11-O12-N13-C14 -111°; O12-N13-C14-C15 -163°; C9-C20-S21-H49 -30°; N13 on C14 equatorial", "energy_above_the_lowest_kcal_per_mol": 0.62}
{"conformer": "5", "shape": "C1-C2-N5-C6 -63°; C2-N5-C6-C7 -103°; C11-O12-N13-C14 92°; O12-N13-C14-C15 65°; C9-C20-S21-H49 167°; N13 on C14 equatorial", "energy_above_the_lowest_kcal_per_mol": 1.76}